# Enthalpies of isomers, computed (gas phase, 298.15 K, from a machine-learned potential, ±0.9 kJ/mol)

## C8H16FNS

| isomer | ΔH relative to the lowest isomer listed (kJ/mol) |
| --- | --- |
| CC[C@@H]1S[C@@H](F)NCC1(C)C | 0 |
| CC[C@@H]1S[C@H](F)NCC1(C)C | 9 |

## C9H8F3N

| isomer | ΔH relative to the lowest isomer listed (kJ/mol) |
| --- | --- |
| C/C(=C\c1ccncc1)C(F)(F)F | 0 |
| C/C(=C/c1ccncc1)C(F)(F)F | 13 |

## C10H12O

| isomer | ΔH relative to the lowest isomer listed (kJ/mol) |
| --- | --- |
| C=C(C)[C@H]1C=C[C@@H](C=O)C=C1 | 0 |
| C=C(C)[C@H]1C=C[C@H](C=O)C=C1 | 1 |

## CH4BNO2

| isomer | ΔH relative to the lowest isomer listed (kJ/mol) |
| --- | --- |
| N=CB(O)O | 0 |
| CB[N+](=O)[O-] | 494 |
| BC[N+](=O)[O-] | 592 |